Effects of one substituent (calculated, isolated molecules, 298.15 K, machine-learned potential, ±2 kJ/mol):

Bond dissociation enthalpy:

substituent	molecule	product	bond dissociation enthalpy (kJ/mol)
4-aminophenyl	Cc1ccc(CPc2ccc(N)cc2)cc1	Cc1ccc(C[P]c2ccc(N)cc2)cc1 + [H]	330.0
phenyl	Cc1ccc(CPc2ccccc2)cc1	Cc1ccc(C[P]c2ccccc2)cc1 + [H]	334.3
carbamoyl	Cc1ccc(CPC(N)=O)cc1	Cc1ccc(C[P]C(N)=O)cc1 + [H]	336.0
methoxycarbonyl	COC(=O)PCc1ccc(C)cc1	COC(=O)[P]Cc1ccc(C)cc1 + [H]	339.0
H	Cc1ccc(CP)cc1	Cc1ccc(C[PH])cc1 + [H]	340.9
fluoromethyl	Cc1ccc(CPCF)cc1	Cc1ccc(C[P]CF)cc1 + [H]	343.4

Proton affinity:

substituent	molecule	product	proton affinity (kJ/mol)
H	O=CCc1ccco1	[OH+]=CCc1ccco1	810.9
mercapto	O=C(S)Cc1ccco1	[OH+]=C(S)Cc1ccco1	832.4
methyl	2-(2-oxopropyl)furan, CC(=O)Cc1ccco1	CC(=[OH+])Cc1ccco1	848.1
allyl	C=CCC(=O)Cc1ccco1	C=CCC(=[OH+])Cc1ccco1	852.5
4-(trifluoromethyl)phenyl	O=C(Cc1ccco1)c1ccc(C(F)(F)F)cc1	[OH+]=C(Cc1ccco1)c1ccc(C(F)(F)F)cc1	858.0
phenoxy	O=C(Cc1ccco1)Oc1ccccc1	[OH+]=C(Cc1ccco1)Oc1ccccc1	860.5
methylthio	CSC(=O)Cc1ccco1	CSC(=[OH+])Cc1ccco1	860.7
vinyl	C=CC(=O)Cc1ccco1	C=CC(=[OH+])Cc1ccco1	862.0
benzyl	O=C(Cc1ccccc1)Cc1ccco1	[OH+]=C(Cc1ccccc1)Cc1ccco1	863.0
acetamido	CC(=O)NC(=O)Cc1ccco1	CC(=O)NC(=[OH+])Cc1ccco1	890.8

substituent	molecule	product	proton affinity (kJ/mol)
cyano	N#CN1CCN(Cc2ccccc2)CC1	N#CN1CC[NH+](Cc2ccccc2)CC1	931.4
nitro	O=[N+]([O-])N1CCN(Cc2ccccc2)CC1	O=[N+]([O-])N1CC[NH+](Cc2ccccc2)CC1	932.6
formyl	O=CN1CCN(Cc2ccccc2)CC1	O=CN1CC[NH+](Cc2ccccc2)CC1	945.4
trifluoromethyl	FC(F)(F)N1CCN(Cc2ccccc2)CC1	FC(F)(F)N1CC[NH+](Cc2ccccc2)CC1	947.6
fluoro	FN1CCN(Cc2ccccc2)CC1	FN1CC[NH+](Cc2ccccc2)CC1	948.8
chloro	ClN1CCN(Cc2ccccc2)CC1	ClN1CC[NH+](Cc2ccccc2)CC1	953.0
carboxy	O=C(O)N1CCN(Cc2ccccc2)CC1	O=C(O)N1CC[NH+](Cc2ccccc2)CC1	954.4
bromo	BrN1CCN(Cc2ccccc2)CC1	BrN1CC[NH+](Cc2ccccc2)CC1	955.7
acetyl	CC(=O)N1CCN(Cc2ccccc2)CC1	CC(=O)N1CC[NH+](Cc2ccccc2)CC1	956.5
ethynyl	C#CN1CCN(Cc2ccccc2)CC1	C#CN1CC[NH+](Cc2ccccc2)CC1	959.5
methoxycarbonyl	COC(=O)N1CCN(Cc2ccccc2)CC1	COC(=O)N1CC[NH+](Cc2ccccc2)CC1	962.7
mercapto	SN1CCN(Cc2ccccc2)CC1	SN1CC[NH+](Cc2ccccc2)CC1	963.1
acetoxy	CC(=O)ON1CCN(Cc2ccccc2)CC1	CC(=O)ON1CC[NH+](Cc2ccccc2)CC1	964.2
carbamoyl	NC(=O)N1CCN(Cc2ccccc2)CC1	NC(=O)N1CC[NH+](Cc2ccccc2)CC1	966.7
vinyl	C=CN1CCN(Cc2ccccc2)CC1	C=CN1CC[NH+](Cc2ccccc2)CC1	968.8
hydroxy	ON1CCN(Cc2ccccc2)CC1	ON1CC[NH+](Cc2ccccc2)CC1	971.0
amino	NN1CCN(Cc2ccccc2)CC1	NN1CC[NH+](Cc2ccccc2)CC1	973.1
methoxy	CON1CCN(Cc2ccccc2)CC1	CON1CC[NH+](Cc2ccccc2)CC1	974.7
methylthio	CSN1CCN(Cc2ccccc2)CC1	CSN1CC[NH+](Cc2ccccc2)CC1	974.9
acetamido	CC(=O)NN1CCN(Cc2ccccc2)CC1	CC(=O)NN1CC[NH+](Cc2ccccc2)CC1	977.9
methyl	CN1CCN(Cc2ccccc2)CC1	CN1CC[NH+](Cc2ccccc2)CC1	980.2
H	c1ccc(CN2CCNCC2)cc1	c1ccc(C[NH+]2CCNCC2)cc1	980.7
dimethylamino	CN(C)N1CCN(Cc2ccccc2)CC1	CN(C)N1CC[NH+](Cc2ccccc2)CC1	981.4
cyclopropyl	c1ccc(CN2CCN(C3CC3)CC2)cc1	c1ccc(C[NH+]2CCN(C3CC3)CC2)cc1	982.8
ethyl	CCN1CCN(Cc2ccccc2)CC1	CCN1CC[NH+](Cc2ccccc2)CC1	983.0
hydroxymethyl	OCN1CCN(Cc2ccccc2)CC1	OCN1CC[NH+](Cc2ccccc2)CC1	983.4
aminomethyl	NCN1CCN(Cc2ccccc2)CC1	NCN1CC[NH+](Cc2ccccc2)CC1	988.9
tert-butyl	CC(C)(C)N1CCN(Cc2ccccc2)CC1	CC(C)(C)N1CC[NH+](Cc2ccccc2)CC1	989.8
isopropyl	CC(C)N1CCN(Cc2ccccc2)CC1	CC(C)N1CC[NH+](Cc2ccccc2)CC1	1005.8